**Computed reaction thermochemistry (gas phase, 298.15 K, machine-learned potential, ±0.6 kcal/mol)**

reaction: reaction enthalpy (kcal/mol), Gibbs energy of reaction (kcal/mol), log10 K
C=CCc1ccnnc1 + Cl ⇌ ClCCCc1ccnnc1: -15.8, -4.7, 3.5